Conformers, calculated (gas phase, atoms numbered as in the SMILES, hydrogens last, ±0.4 kJ/mol):

**O=C(O)c1cccc(S(=O)(=O)NCO)c1**

{"conformer": "1", "shape": "O1-C2-O3-H16 -1°; O1-C2-C4-C5 -2°; C7-C8-S9-O10 166°; C8-S9-N12-C13 -91°; S9-N12-C13-O14 -73°; hydrogen bond O14-H···O10 2.18 Å", "energy_above_the_lowest_kj_per_mol": 0.0}
{"conformer": "2", "shape": "O1-C2-O3-H16 0°; O1-C2-C4-C5 -1°; C7-C8-S9-O10 -2°; C8-S9-N12-C13 -90°; S9-N12-C13-O14 -73°; hydrogen bond O14-H···O10 2.18 Å", "energy_above_the_lowest_kj_per_mol": 0.2}
{"conformer": "3", "shape": "O1-C2-O3-H16 0°; O1-C2-C4-C5 1°; C7-C8-S9-O10 142°; C8-S9-N12-C13 89°; S9-N12-C13-O14 74°; hydrogen bond O14-H···O11 2.19 Å", "energy_above_the_lowest_kj_per_mol": 0.2}
{"conformer": "4", "shape": "O1-C2-O3-H16 0°; O1-C2-C4-C5 -178°; C7-C8-S9-O10 -31°; C8-S9-N12-C13 91°; S9-N12-C13-O14 73°; hydrogen bond O14-H···O11 2.18 Å", "energy_above_the_lowest_kj_per_mol": 0.9}
{"conformer": "5", "shape": "O1-C2-O3-H16 0°; O1-C2-C4-C5 179°; C7-C8-S9-O10 130°; C8-S9-N12-C13 90°; S9-N12-C13-O14 73°; hydrogen bond O14-H···O11 2.18 Å", "energy_above_the_lowest_kj_per_mol": 1.2}

**CC(=O)N[C@@H]1CN[C@@H](O)C[C@H]1NC(=O)c1cccc2nc[nH]c12**

{"conformer": "1", "shape": "C1-C2-N4-C5 177°; C2-N4-C5-C6 -150°; N7-C8-O9-H33 58°; C10-C11-N12-C13 -81°; C11-N12-C13-O14 7°; N4 on C5 equatorial; O9 on C8 equatorial; N12 on C11 equatorial; hydrogen bond N12-H···O3 2.01 Å; hydrogen bond N22-H···O14 2.15 Å", "energy_above_the_lowest_kj_per_mol": 0.0}
{"conformer": "2", "shape": "C1-C2-N4-C5 -176°; C2-N4-C5-C6 -79°; N7-C8-O9-H33 -51°; C10-C11-N12-C13 -147°; C11-N12-C13-O14 -5°; N4 on C5 equatorial; O9 on C8 equatorial; N12 on C11 equatorial; hydrogen bond N4-H···O14 2.03 Å; hydrogen bond N22-H···O14 2.16 Å", "energy_above_the_lowest_kj_per_mol": 4.1}
{"conformer": "3", "shape": "C1-C2-N4-C5 -176°; C2-N4-C5-C6 -147°; N7-C8-O9-H33 57°; C10-C11-N12-C13 -94°; C11-N12-C13-O14 -7°; N4 on C5 equatorial; O9 on C8 equatorial; N12 on C11 equatorial; hydrogen bond N22-H···O3 1.84 Å", "energy_above_the_lowest_kj_per_mol": 6.2}
{"conformer": "4", "shape": "C1-C2-N4-C5 -176°; C2-N4-C5-C6 -83°; N7-C8-O9-H33 54°; C10-C11-N12-C13 -85°; C11-N12-C13-O14 -3°; N4 on C5 equatorial; O9 on C8 equatorial; N12 on C11 equatorial; hydrogen bond N22-H···O14 2.17 Å", "energy_above_the_lowest_kj_per_mol": 17.4}
{"conformer": "5", "shape": "C1-C2-N4-C5 178°; C2-N4-C5-C6 -152°; N7-C8-O9-H33 -52°; C10-C11-N12-C13 -85°; C11-N12-C13-O14 4°; hydrogen bond N12-H···O3 2.01 Å; hydrogen bond N22-H···O14 2.15 Å", "energy_above_the_lowest_kj_per_mol": 24.7}

**CC(=O)N[C@@H]1CN[C@H](O)C[C@@H]1NC(=O)c1cccc2nc[nH]c12**

{"conformer": "1", "shape": "C1-C2-N4-C5 -175°; C2-N4-C5-C6 -76°; N7-C8-O9-H33 42°; C10-C11-N12-C13 151°; C11-N12-C13-O14 7°; N4 on C5 equatorial; O9 on C8 axial; N12 on C11 axial; hydrogen bond N4-H···O14 1.98 Å; hydrogen bond N12-H···O9 2.02 Å; hydrogen bond N22-H···O14 2.16 Å", "energy_above_the_lowest_kj_per_mol": 0.0}
{"conformer": "2", "shape": "C1-C2-N4-C5 175°; C2-N4-C5-C6 -156°; N7-C8-O9-H33 175°; C10-C11-N12-C13 74°; C11-N12-C13-O14 -4°; N4 on C5 axial; O9 on C8 equatorial; N12 on C11 equatorial; hydrogen bond N12-H···O3 1.92 Å; hydrogen bond N22-H···O14 2.15 Å", "energy_above_the_lowest_kj_per_mol": 7.2}
{"conformer": "3", "shape": "C1-C2-N4-C5 176°; C2-N4-C5-C6 -154°; N7-C8-O9-H33 58°; C10-C11-N12-C13 74°; C11-N12-C13-O14 -6°; N4 on C5 axial; O9 on C8 equatorial; N12 on C11 equatorial; hydrogen bond N12-H···O3 1.93 Å; hydrogen bond N22-H···O14 2.15 Å", "energy_above_the_lowest_kj_per_mol": 16.4}
{"conformer": "4", "shape": "C1-C2-N4-C5 -167°; C2-N4-C5-C6 -77°; N7-C8-O9-H33 49°; C10-C11-N12-C13 163°; C11-N12-C13-O14 7°; N4 on C5 axial; O9 on C8 equatorial; N12 on C11 equatorial; hydrogen bond N22-H···O14 2.16 Å", "energy_above_the_lowest_kj_per_mol": 30.1}
{"conformer": "5", "shape": "C1-C2-N4-C5 -178°; C2-N4-C5-C6 48°; N7-C8-O9-H33 48°; C10-C11-N12-C13 76°; C11-N12-C13-O14 -2°; N4 on C5 equatorial; O9 on C8 axial; N12 on C11 axial; hydrogen bond N12-H···O3 2.01 Å; hydrogen bond N22-H···O14 2.14 Å", "energy_above_the_lowest_kj_per_mol": 30.4}

**CC(=O)N[C@@H]1CN[C@H](O)C[C@H]1NC(=O)c1cccc2nc[nH]c12**

{"conformer": "1", "shape": "C1-C2-N4-C5 -179°; C2-N4-C5-C6 -155°; N7-C8-O9-H33 -62°; C10-C11-N12-C13 -76°; C11-N12-C13-O14 6°; N4 on C5 axial; O9 on C8 equatorial; N12 on C11 axial; hydrogen bond N22-H···O14 2.17 Å", "energy_above_the_lowest_kj_per_mol": 0.0}
{"conformer": "2", "shape": "C1-C2-N4-C5 -176°; C2-N4-C5-C6 -168°; N7-C8-O9-H33 46°; C10-C11-N12-C13 72°; C11-N12-C13-O14 -15°; hydrogen bond N22-H···O3 1.87 Å", "energy_above_the_lowest_kj_per_mol": 0.5}
{"conformer": "3", "shape": "C1-C2-N4-C5 -176°; C2-N4-C5-C6 -82°; N7-C8-O9-H33 44°; C10-C11-N12-C13 -154°; C11-N12-C13-O14 3°; N4 on C5 equatorial; O9 on C8 axial; N12 on C11 equatorial; hydrogen bond N4-H···O14 2.04 Å", "energy_above_the_lowest_kj_per_mol": 5.3}
{"conformer": "4", "shape": "C1-C2-N4-C5 -171°; C2-N4-C5-C6 -76°; N7-C8-O9-H33 -34°; C10-C11-N12-C13 -148°; C11-N12-C13-O14 -4°; hydrogen bond N4-H···O14 2.06 Å; hydrogen bond N22-H···O14 2.17 Å", "energy_above_the_lowest_kj_per_mol": 9.0}
{"conformer": "5", "shape": "C1-C2-N4-C5 -176°; C2-N4-C5-C6 -148°; N7-C8-O9-H33 -177°; C10-C11-N12-C13 -74°; C11-N12-C13-O14 1°; hydrogen bond N22-H···O3 1.85 Å", "energy_above_the_lowest_kj_per_mol": 13.2}

**CC(=O)OBCN(C)C**

{"conformer": "1", "shape": "C1-C2-O4-B5 -127°; C2-O4-B5-C6 14°; O4-B5-C6-N7 37°; B5-C6-N7-C8 -159°", "energy_above_the_lowest_kj_per_mol": 0.0}
{"conformer": "2", "shape": "C1-C2-O4-B5 155°; C2-O4-B5-C6 170°; O4-B5-C6-N7 168°; B5-C6-N7-C8 -67°", "energy_above_the_lowest_kj_per_mol": 2.5}
{"conformer": "3", "shape": "C1-C2-O4-B5 -161°; C2-O4-B5-C6 -173°; O4-B5-C6-N7 -174°; B5-C6-N7-C8 -171°", "energy_above_the_lowest_kj_per_mol": 2.7}
{"conformer": "4", "shape": "C1-C2-O4-B5 -158°; C2-O4-B5-C6 8°; O4-B5-C6-N7 166°; B5-C6-N7-C8 -68°", "energy_above_the_lowest_kj_per_mol": 3.6}
{"conformer": "5", "shape": "C1-C2-O4-B5 -2°; C2-O4-B5-C6 177°; O4-B5-C6-N7 175°; B5-C6-N7-C8 170°", "energy_above_the_lowest_kj_per_mol": 13.3}

**O=C(Nc1cncc2nncnc12)[C@@H]1CNc2nnoc21**

{"conformer": "1", "shape": "O1-C2-N3-C4 0°; C2-N3-C4-C5 -3°; O1-C2-C14-C15 -36°", "energy_above_the_lowest_kj_per_mol": 0.0}
{"conformer": "2", "shape": "O1-C2-N3-C4 -2°; C2-N3-C4-C5 1°; O1-C2-C14-C15 -31°", "energy_above_the_lowest_kj_per_mol": 2.4}
{"conformer": "3", "shape": "O1-C2-N3-C4 0°; C2-N3-C4-C5 -1°; O1-C2-C14-C15 -26°", "energy_above_the_lowest_kj_per_mol": 2.5}
{"conformer": "4", "shape": "O1-C2-N3-C4 -2°; C2-N3-C4-C5 5°; O1-C2-C14-C15 -127°", "energy_above_the_lowest_kj_per_mol": 2.9}